## Electron affinities of radicals, calculated (gas phase, 298.15 K, ±2 kJ/mol)

radical,anion,electron affinity (kJ/mol)
C=Cc1cc(C[O])on1,C=Cc1cc(C[O-])on1,242
C=Cc1cc([O])no1,C=Cc1cc([O-])no1,265